# Calculated acidities (gas phase, 298.15 K, from a machine-learned potential, ±2 kJ/mol)

## OCCN1CCCNC1

| ion formed | atom | deprotonation enthalpy (kJ/mol) |
| --- | --- | --- |
| [O-]CCN1CCCNC1 | O | 1566 |
| OCCN1CCC[N-]C1 | N | 1601 |

## OCCN1CCCOC1

| ion formed | atom | deprotonation enthalpy (kJ/mol) |
| --- | --- | --- |
| [O-]CCN1CCCOC1 | O | 1559 |

## OCCNC1Cc2nc(Cl)ccc2C1N(CC=NO)CC(F)(F)F

| ion formed | atom | deprotonation enthalpy (kJ/mol) |
| --- | --- | --- |
| [O-]N=CCN(CC(F)(F)F)C1c2ccc(Cl)nc2CC1NCCO | O | 1452 |
| OCC[N-]C1Cc2nc(Cl)ccc2C1N(CC=NO)CC(F)(F)F | N | 1539 |

## OCCNNC1CCC1

| ion formed | atom | deprotonation enthalpy (kJ/mol) |
| --- | --- | --- |
| [O-]CCNNC1CCC1 | O | 1541 |
| OCCN[N-]C1CCC1 | N | 1557 |
| OCC[N-]NC1CCC1 | N | 1582 |

## OCCOC1CCC1

| ion formed | atom | deprotonation enthalpy (kJ/mol) |
| --- | --- | --- |
| [O-]CCOC1CCC1 | O | 1563 |

## OCCOC1CCCC2CCCC21

| ion formed | atom | deprotonation enthalpy (kJ/mol) |
| --- | --- | --- |
| [O-]CCOC1CCCC2CCCC21 | O | 1551 |

## OCCOC1CCNC1

| ion formed | atom | deprotonation enthalpy (kJ/mol) |
| --- | --- | --- |
| [O-]CCOC1CCNC1 | O | 1554 |
| OCCOC1CC[N-]C1 | N | 1608 |

## OCCOCCOB(O)c1ccccn1

| ion formed | atom | deprotonation enthalpy (kJ/mol) |
| --- | --- | --- |
| [O-]B(OCCOCCO)c1ccccn1 | O | 1483 |
| [O-]CCOCCOB(O)c1ccccn1 | O | 1574 |